Dissociation curves, computed (gas phase, molecules kept rigid in the shapes that they have in contact, zero with the same shapes far apart, ±0.1 kcal/mol)

C#COC(C)=O and Br (hydrogen bromide), O···Br

| distance (Å) | interaction energy (kcal/mol) |
| --- | --- |
| 3.11 | -2.7 |
| 3.31 | -4.4 |
| 3.51 | -4.8 |
| 3.71 | -4.6 |
| 3.91 | -4.2 |
| 4.21 | -3.4 |
| 4.51 | -2.7 |
| 5.01 | -1.8 |
| 5.51 | -1.2 |
| 6.51 | -0.5 |
| 7.51 | -0.2 |
| 9.51 | -0.1 |

N#C[C@@H](O)Cl and O (water), H···O

| distance (Å) | interaction energy (kcal/mol) |
| --- | --- |
| 1.40 | -3.8 |
| 1.60 | -9.6 |
| 1.80 | -10.8 |
| 2.00 | -10.1 |
| 2.20 | -8.9 |
| 2.50 | -6.8 |
| 2.80 | -5.1 |
| 3.30 | -3.1 |
| 3.80 | -2.0 |
| 4.80 | -0.8 |
| 5.80 | -0.4 |
| 7.80 | -0.1 |

Brc1cc[nH]n1 and CC=O (acetaldehyde), H···O

| distance (Å) | interaction energy (kcal/mol) |
| --- | --- |
| 1.48 | -3.4 |
| 1.68 | -8.6 |
| 1.88 | -9.7 |
| 2.08 | -9.1 |
| 2.28 | -7.9 |
| 2.58 | -6.1 |
| 2.88 | -4.6 |
| 3.38 | -2.9 |
| 3.88 | -1.9 |
| 4.88 | -1.0 |
| 5.88 | -0.5 |
| 7.88 | -0.2 |

Br (hydrogen bromide) and COC=O (methyl formate), Br···O

| distance (Å) | interaction energy (kcal/mol) |
| --- | --- |
| 2.98 | -2.2 |
| 3.18 | -4.8 |
| 3.38 | -5.4 |
| 3.58 | -5.1 |
| 3.78 | -4.4 |
| 4.08 | -3.4 |
| 4.38 | -2.5 |
| 4.88 | -1.4 |
| 5.38 | -0.9 |
| 6.38 | -0.3 |
| 7.38 | -0.2 |
| 9.38 | 0.0 |

NCCO[SiH2]N and ClC(Cl)Cl (chloroform), N···H

| distance (Å) | interaction energy (kcal/mol) |
| --- | --- |
| 1.74 | -3.2 |
| 1.94 | -6.3 |
| 2.14 | -7.1 |
| 2.34 | -6.7 |
| 2.54 | -5.9 |
| 2.84 | -4.5 |
| 3.14 | -3.4 |
| 3.64 | -2.1 |
| 4.14 | -1.3 |
| 5.14 | -0.6 |
| 6.14 | -0.3 |
| 8.14 | -0.1 |

C#CN1CC1 and CC(=O)O (acetic acid), C···H

| distance (Å) | interaction energy (kcal/mol) |
| --- | --- |
| 1.74 | -2.1 |
| 1.94 | -5.1 |
| 2.14 | -5.8 |
| 2.34 | -5.4 |
| 2.54 | -4.6 |
| 2.84 | -3.3 |
| 3.14 | -2.3 |
| 3.64 | -1.1 |
| 4.14 | -0.5 |
| 5.14 | 0.0 |
| 6.14 | 0.1 |
| 8.14 | 0.0 |